Conformers, computed (gas phase, atoms numbered as in the SMILES, hydrogens last, ±0.4 kJ/mol)

O=C(CCn1cnnn1)[C@@H]1C[C@H]2CSCS[C@H]2S1

conformer: shape | relative energy (kJ/mol)
1: O1-C2-C3-C4 52°; C2-C3-C4-N5 68°; C3-C4-N5-C6 86°; O1-C2-C10-C11 -12°; C11 on C12 axial; S18 on C17 equatorial | 0.00
2: O1-C2-C3-C4 -5°; C2-C3-C4-N5 -71°; C3-C4-N5-C6 99°; O1-C2-C10-C11 10°; C11 on C12 axial; S18 on C17 equatorial | 0.36
3: O1-C2-C3-C4 -37°; C2-C3-C4-N5 -67°; C3-C4-N5-C6 93°; O1-C2-C10-C11 -136°; C11 on C12 equatorial; S18 on C17 axial | 5.26
4: O1-C2-C3-C4 12°; C2-C3-C4-N5 -178°; C3-C4-N5-C6 114°; O1-C2-C10-C11 8°; C11 on C12 axial; S18 on C17 equatorial | 7.61
5: O1-C2-C3-C4 2°; C2-C3-C4-N5 -75°; C3-C4-N5-C6 94°; O1-C2-C10-C11 -90°; C11 on C12 equatorial; S18 on C17 axial | 10.04

C=C(C)C[C@@H](C=O)[S@@](C)=O

1: C1-C2-C4-C5 6°; C2-C4-C5-C6 66°; C4-C5-C6-O7 -146°; C4-C5-S8-C9 179° | 0.00
2: C1-C2-C4-C5 -115°; C2-C4-C5-C6 58°; C4-C5-C6-O7 -139°; C4-C5-S8-C9 -179° | 0.67
3: C1-C2-C4-C5 111°; C2-C4-C5-C6 179°; C4-C5-C6-O7 -135°; C4-C5-S8-C9 -172° | 2.88
4: C1-C2-C4-C5 116°; C2-C4-C5-C6 77°; C4-C5-C6-O7 -141°; C4-C5-S8-C9 -180° | 4.71
5: C1-C2-C4-C5 -2°; C2-C4-C5-C6 77°; C4-C5-C6-O7 33°; C4-C5-S8-C9 -55° | 5.26

C=C(C)C[C@@H](C=O)[S@](C)=O

1: C1-C2-C4-C5 4°; C2-C4-C5-C6 68°; C4-C5-C6-O7 -155°; C4-C5-S8-C9 160° | 0.00
2: C1-C2-C4-C5 -112°; C2-C4-C5-C6 65°; C4-C5-C6-O7 -150°; C4-C5-S8-C9 162° | 0.80
3: C1-C2-C4-C5 125°; C2-C4-C5-C6 -172°; C4-C5-C6-O7 4°; C4-C5-S8-C9 -64° | 2.04
4: C1-C2-C4-C5 118°; C2-C4-C5-C6 90°; C4-C5-C6-O7 17°; C4-C5-S8-C9 -65° | 2.20
5: C1-C2-C4-C5 -2°; C2-C4-C5-C6 80°; C4-C5-C6-O7 23°; C4-C5-S8-C9 -65° | 3.59

O=C(C(=O)c1cccs1)c1ccc(Cl)cc1

1: O1-C2-C3-O4 -128°; C2-C3-C5-C6 2°; O1-C2-C10-C11 1° | 0.00
2: O1-C2-C3-O4 140°; C2-C3-C5-C6 -174°; O1-C2-C10-C11 -6° | 2.80
3: O1-C2-C3-O4 -180°; C2-C3-C5-C6 0°; O1-C2-C10-C11 179° | 9.06

C=C[C@@H](C[C@H](C=C)[S@@](C)=O)B(O)O

1: C1-C2-C3-C4 115°; C2-C3-C4-C5 175°; C3-C4-C5-C6 -177°; C4-C5-C6-C7 120°; C4-C5-S8-C9 -179°; hydrogen bond O13-H···O10 1.78 Å | 0.00
2: C1-C2-C3-C4 133°; C2-C3-C4-C5 70°; C3-C4-C5-C6 -82°; C4-C5-C6-C7 133°; C4-C5-S8-C9 -76° | 27.23
3: C1-C2-C3-C4 127°; C2-C3-C4-C5 -172°; C3-C4-C5-C6 -71°; C4-C5-C6-C7 122°; C4-C5-S8-C9 -167° | 33.56
4: C1-C2-C3-C4 123°; C2-C3-C4-C5 -167°; C3-C4-C5-C6 -64°; C4-C5-C6-C7 120°; C4-C5-S8-C9 -166° | 34.98

C=C[C@H](C[C@H](C=C)B(O)O)[S@@](C)=O

1: C1-C2-C3-C4 -120°; C2-C3-C4-C5 176°; C3-C4-C5-C6 -58°; C4-C5-C6-C7 133°; C4-C5-B8-O9 158° | 0.00
2: C1-C2-C3-C4 45°; C2-C3-C4-C5 63°; C3-C4-C5-C6 -165°; C4-C5-C6-C7 133°; C4-C5-B8-O9 -24° | 6.59
3: C1-C2-C3-C4 -119°; C2-C3-C4-C5 175°; C3-C4-C5-C6 -59°; C4-C5-C6-C7 134°; C4-C5-B8-O9 151° | 8.68